One bond to hydrogen stretched or pressed, computed positions (Å) and forces (eV/Å, ±0.009). Atoms in the order of the SMILES, hydrogens last

molecule                        bond     relaxed length (Å)  length (Å)  force on H, away from its neighbour (eV/Å)  energy above the relaxed shape (eV)
CN(C)CC(=O)C=[N+]=[N-]          C3–H15   1.088               0.958       6.398                                       0.367
C#CC[SiH2]OCc1ccc(C(F)(F)F)cc1  C16–H27  1.082               0.953       6.555                                       0.371

CN(C)CC(=O)C=[N+]=[N-]

Positions:
C1 0.806 -0.331 1.406
N2 -0.409 -0.440 0.614
C3 -1.540 -0.742 1.474
C4 -0.642 0.785 -0.124
C5 0.311 0.983 -1.290
O6 0.600 2.099 -1.689
C7 0.798 -0.232 -1.909
N8 1.587 -0.068 -2.946
N9 2.255 0.149 -3.826
H10 0.997 -1.274 1.914
H11 0.734 0.466 2.161
H12 1.654 -0.111 0.759
H13 -1.356 -1.677 2.001
H14 -1.717 0.045 2.222
H15 -2.332 -0.843 0.944
H16 -1.647 0.753 -0.551
H17 -0.577 1.687 0.502
H18 0.587 -1.234 -1.587

Forces:
C1 0.030 0.035 -0.021
N2 0.106 -0.024 0.068
C3 4.988 0.626 3.420
C4 0.001 0.015 0.017
C5 0.002 0.046 -0.013
O6 -0.010 -0.036 0.014
C7 0.019 0.010 -0.017
N8 0.032 0.007 -0.052
N9 -0.039 -0.014 0.052
H10 -0.008 -0.003 -0.001
H11 -0.008 -0.010 -0.007
H12 0.014 -0.002 0.000
H13 0.079 0.035 0.051
H14 0.084 -0.007 0.060
H15 -5.271 -0.661 -3.566
H16 -0.015 0.004 -0.004
H17 0.000 -0.007 -0.008
H18 -0.006 -0.014 0.005

C#CC[SiH2]OCc1ccc(C(F)(F)F)cc1

Positions:
C1 1.601 -0.781 -4.255
C2 1.099 -0.948 -3.171
C3 0.394 -1.134 -1.911
Si4 -1.445 -0.926 -2.233
O5 -2.359 -1.207 -0.895
C6 -2.589 -0.218 0.098
C7 -1.316 0.166 0.804
C8 -0.789 1.446 0.686
C9 0.418 1.777 1.296
C10 1.101 0.814 2.022
C11 2.386 1.154 2.717
F12 2.952 2.256 2.219
F13 3.280 0.163 2.618
F14 2.192 1.370 4.027
C15 0.584 -0.475 2.150
C16 -0.620 -0.793 1.544
H17 2.074 -0.645 -5.195
H18 0.733 -0.408 -1.170
H19 0.585 -2.129 -1.507
H20 -1.682 0.457 -2.701
H21 -1.870 -1.912 -3.237
H22 -3.300 -0.644 0.802
H23 -3.041 0.669 -0.353
H24 -1.317 2.192 0.105
H25 0.827 2.772 1.197
H26 1.126 -1.218 2.718
H27 -0.973 -1.674 1.631

Forces:
C1 0.003 -0.005 -0.006
C2 -0.008 -0.010 0.007
C3 0.018 0.022 0.001
Si4 -0.022 0.012 -0.008
O5 0.006 -0.010 -0.014
C6 0.026 0.002 0.014
C7 0.073 0.075 0.024
C8 -0.011 0.008 -0.018
C9 -0.023 0.018 -0.021
C10 0.033 -0.041 0.016
C11 -0.002 -0.004 0.031
F12 0.010 0.011 -0.001
F13 -0.006 0.006 0.001
F14 0.008 -0.005 -0.026
C15 0.036 0.133 -0.021
C16 2.347 5.862 -0.531
H17 -0.002 0.007 0.003
H18 -0.004 -0.009 -0.006
H19 0.001 -0.001 0.002
H20 0.004 -0.008 0.001
H21 0.006 0.000 0.007
H22 -0.019 -0.003 -0.002
H23 -0.009 0.001 0.002
H24 0.002 0.003 0.000
H25 -0.003 -0.009 -0.001
H26 -0.016 0.001 -0.006
H27 -2.448 -6.056 0.551